# Effects of one substituent (computed, gas phase, 298.15 K, ±0.02 eV)

## Bond dissociation enthalpy

substituent	molecule	product	bond dissociation enthalpy (eV)
H	C=CCOC(=O)CCCO	C=CCOC(=O)[CH]CCO + [H]	4.077
cyclopropyl	C=CC(OC(=O)CCCO)C1CC1	C=CC(OC(=O)[CH]CCO)C1CC1 + [H]	4.080
dimethylamino	C=CC(OC(=O)CCCO)N(C)C	C=CC(OC(=O)[CH]CCO)N(C)C + [H]	4.089
formyl	C=CC(C=O)OC(=O)CCCO	C=CC(C=O)OC(=O)[CH]CCO + [H]	4.100
nitro	C=CC(OC(=O)CCCO)[N+](=O)[O-]	C=CC(OC(=O)[CH]CCO)[N+](=O)[O-] + [H]	4.101
2-oxopropyl	C=CC(CC(C)=O)OC(=O)CCCO	C=CC(CC(C)=O)OC(=O)[CH]CCO + [H]	4.142
4-chlorophenyl	C=CC(OC(=O)CCCO)c1ccc(Cl)cc1	C=CC(OC(=O)[CH]CCO)c1ccc(Cl)cc1 + [H]	4.185

substituent	molecule	product	bond dissociation enthalpy (eV)
acetamido	COCNS(=O)(=O)c1cccc(NC(C)=O)c1	[CH2]OC + CC(=O)Nc1cccc(S([NH])(=O)=O)c1	3.873
carbamoyl	COCNS(=O)(=O)c1cccc(C(N)=O)c1	[CH2]OC + [NH]S(=O)(=O)c1cccc(C(N)=O)c1	3.895
chloro	COCNS(=O)(=O)c1cccc(Cl)c1	[CH2]OC + [NH]S(=O)(=O)c1cccc(Cl)c1	3.898
H	COCNS(=O)(=O)c1ccccc1	[CH2]OC + [NH]S(=O)(=O)c1ccccc1	3.903
ethynyl	C#Cc1cccc(S(=O)(=O)NCOC)c1	C#Cc1cccc(S([NH])(=O)=O)c1 + [CH2]OC	3.918
bromo	COCNS(=O)(=O)c1cccc(Br)c1	[CH2]OC + [NH]S(=O)(=O)c1cccc(Br)c1	3.927
cyano	COCNS(=O)(=O)c1cccc(C#N)c1	[CH2]OC + N#Cc1cccc(S([NH])(=O)=O)c1	3.941
formyl	COCNS(=O)(=O)c1cccc(C=O)c1	[CH2]OC + [NH]S(=O)(=O)c1cccc(C=O)c1	4.014

## Proton affinity

substituent	molecule	product	proton affinity (eV)
cyano	N#CCOC(=O)C(O)C(F)(F)F	N#CC[OH+]C(=O)C(O)C(F)(F)F	6.996
bromo	O=C(OCBr)C(O)C(F)(F)F	O=C([OH+]CBr)C(O)C(F)(F)F	7.212
fluoro	O=C(OCF)C(O)C(F)(F)F	O=C([OH+]CF)C(O)C(F)(F)F	7.215
chloro	O=C(OCCl)C(O)C(F)(F)F	O=C([OH+]CCl)C(O)C(F)(F)F	7.262
mercapto	O=C(OCS)C(O)C(F)(F)F	O=C([OH+]CS)C(O)C(F)(F)F	7.475
methyl	CCOC(=O)C(O)C(F)(F)F	CC[OH+]C(=O)C(O)C(F)(F)F	7.606
ethyl	CCCOC(=O)C(O)C(F)(F)F	CCC[OH+]C(=O)C(O)C(F)(F)F	7.650
vinyl	C=CCOC(=O)C(O)C(F)(F)F	C=CC[OH+]C(=O)C(O)C(F)(F)F	7.663